Geometry, calculated (gas phase, Å, at the energy minimum):

26
C9H15FS
C 2.069 -0.330 -0.979
H -3.562 -1.008 -0.061
H 2.200 -1.415 -0.914
H 0.628 -0.350 -2.561
S -1.900 -1.059 -1.816
C 0.665 -0.049 -1.513
C 1.457 -0.043 1.517
H -3.779 0.306 -1.229
C 2.401 0.302 0.366
C -0.414 -0.830 -0.765
H 1.903 0.322 2.443
H -1.268 -1.042 1.176
H -0.021 -1.827 -0.558
H 0.442 1.020 -1.487
H -1.862 1.511 -0.351
H -2.684 0.956 1.110
H 2.428 1.387 0.259
H 1.354 -1.127 1.622
H 3.406 -0.008 0.656
C -2.166 0.627 0.207
F 0.191 1.870 0.911
C -0.935 -0.211 0.545
C 0.065 0.561 1.395
H 2.799 0.023 -1.709
C -3.046 -0.256 -0.657
H -0.373 0.668 2.390

Structure: F[C@@H]1CCCC[C@@H]2SCC[C@H]12

40
C14H21FN4
C 2.530 -1.205 -4.153
H -4.739 -0.634 1.534
C 3.386 -0.496 -2.142
H -2.528 -1.691 0.617
H 0.307 2.411 1.948
H 2.673 -1.062 -5.220
N 1.450 0.476 -1.111
C 0.347 1.736 1.093
C -0.889 0.054 2.504
N 3.481 0.155 0.128
C 4.075 -0.363 -0.951
H -0.712 0.054 0.340
H 0.130 -0.025 2.885
H -3.718 0.149 2.716
C 1.519 -0.222 -3.543
H 5.109 -0.666 -0.838
N 1.621 1.054 1.126
H -1.955 2.178 -0.018
C -0.844 0.773 1.155
N 3.786 -0.931 -3.420
H 2.261 1.235 1.876
H -4.203 1.487 0.603
C -3.390 0.761 0.668
H -0.747 -2.052 2.094
H -1.433 0.685 3.208
C -3.718 -0.297 1.719
H 0.497 -0.591 -3.557
F -2.323 2.457 1.925
H -1.683 -1.648 3.513
H -3.300 -2.393 2.013
C -2.116 1.555 0.866
C -1.489 -1.350 2.480
C 2.069 -0.052 -2.155
C -2.777 -1.501 1.665
H -3.323 0.276 -0.310
C 2.206 0.546 0.003
H 4.423 -1.713 -3.413
H 1.545 0.741 -4.058
H 2.191 -2.231 -3.976
H 0.279 2.338 0.184

Structure: F[C@@H]1CCCCC[C@@H]1CNc1ncc2c(n1)CCN2

32
C11H16FN3O
H -1.253 0.980 -2.175
H 1.299 -1.140 2.789
C -1.304 -1.067 -2.914
H -2.640 -2.393 0.016
C -1.553 -0.562 0.240
C -1.861 -1.852 -0.522
N 1.922 2.661 3.965
H 0.873 -1.079 -1.467
C 0.804 -0.342 2.235
H -0.984 -2.505 -0.525
H -3.187 -0.892 -1.896
C 1.554 0.944 2.470
N 1.298 1.543 3.638
C -0.558 0.186 -2.457
C -0.139 -0.014 0.076
H -0.201 -0.232 2.651
C 2.464 1.470 1.572
H -1.788 -0.854 -3.868
H -2.266 0.210 -0.060
H -1.712 -0.715 1.307
N 2.799 3.222 3.152
H 2.663 1.002 0.621
H -0.127 1.043 0.365
C -2.353 -1.600 -1.945
F 1.470 0.827 -1.408
C 3.067 2.643 1.977
H -2.760 -2.526 -2.356
O 0.792 -0.736 0.886
H 3.792 3.161 1.364
H 0.037 0.564 -3.288
C 0.417 -0.096 -1.332
H -0.567 -1.850 -3.112

Structure: F[C@@H]1CCCCC[C@H]1OCc1ccnnn1

33
C12H18FNO
C -1.158 0.199 4.402
H 2.256 0.047 -0.135
H 1.066 2.072 -2.954
O -0.914 0.228 0.896
C -2.387 -0.618 2.691
H 0.314 1.023 3.087
H -0.731 0.490 5.344
C -0.801 -0.809 -1.850
H -1.623 -1.455 -2.159
F 1.638 1.197 1.374
H 1.317 2.567 -0.477
C 0.106 -0.609 -3.068
C 1.551 1.391 -2.252
H -1.268 0.127 -1.551
H 2.039 -0.037 -3.753
H -0.413 0.018 -3.797
H -3.156 -1.096 2.111
H -0.135 1.704 -0.900
H -3.005 -0.880 4.828
C 1.336 0.556 0.155
C -2.303 -0.497 4.109
H 2.049 -0.703 -2.151
C 0.270 -0.476 0.482
H -0.798 -2.154 -0.163
H 2.603 1.687 -2.216
C 1.492 -0.029 -2.808
H 0.765 -2.016 -0.932
H 0.640 -1.054 1.332
H 0.246 -1.581 -3.549
C -0.117 -1.443 -0.631
C -1.285 0.018 2.183
N -0.542 0.515 3.216
C 0.948 1.617 -0.862

Structure: F[C@@H]1CCCCCC[C@@H]1Oc1ccc[nH]1

33
C11H17F4N
H -1.690 -0.931 -0.378
H -1.361 2.139 2.990
F 3.320 -0.570 0.852
H 1.226 1.461 2.705
H -0.568 -1.236 -3.199
C -1.549 -0.601 -1.409
N 1.240 -0.960 -1.010
H -0.100 2.426 -0.471
H -2.080 0.731 1.078
C -0.790 -1.654 -2.214
H -1.424 -2.527 -2.376
C 0.738 0.815 0.649
H -0.107 0.797 -2.201
F 2.379 -2.505 0.960
C 0.508 -2.104 -1.552
C -1.558 1.665 0.851
C 2.185 -1.200 1.200
C 1.000 -0.673 0.397
C -0.776 2.127 2.072
C 0.371 1.121 2.125
F 2.054 -1.069 2.522
H -0.397 3.136 1.903
C -0.909 0.789 -1.469
H -2.293 2.382 0.494
H 0.294 -2.838 -0.768
H -2.548 -0.490 -1.829
H 0.142 -1.256 0.737
H 0.005 0.210 2.603
F -1.887 1.674 -1.975
H 1.139 -2.606 -2.285
C -0.443 1.432 -0.171
H 2.227 -1.025 -1.202
H 1.652 1.340 0.370

Structure: F[C@@H]1CCCN[C@@H](C(F)(F)F)[C@@H]2CCC[C@@H]21

33
C11H17F4N
H -2.884 -1.549 -1.227
H -0.209 1.752 0.311
H 1.118 -0.937 0.780
C -1.813 -1.397 -1.367
C 1.284 0.685 2.170
C -1.045 -2.278 -0.397
H -2.338 -2.111 1.319
C -1.282 -1.972 1.078
H 3.333 0.914 1.459
H 0.023 -2.223 -0.618
C 0.499 -0.094 1.110
H 2.487 0.762 -0.696
C 2.375 1.426 1.378
F -0.771 -0.780 3.006
C 1.891 1.445 -0.087
N -1.542 0.012 -1.112
F 1.150 1.733 -2.822
C -0.099 1.429 -2.463
H 1.681 0.041 2.949
H -2.179 0.594 -1.636
H 0.436 -0.430 -1.693
H -1.610 0.150 1.449
H 1.972 2.429 -0.543
C -0.847 -0.608 1.610
H -1.328 -3.315 -0.585
H -0.727 -2.704 1.668
H 0.610 1.394 2.653
C 0.444 0.942 -0.030
H -1.569 -1.693 -2.396
H 2.523 2.434 1.762
F -0.713 0.958 -3.559
F -0.715 2.574 -2.137
C -0.156 0.417 -1.332

Structure: F[C@@H]1CCCN[C@@H](C(F)(F)F)[C@@H]2CCC[C@H]21